**Calculated bond dissociation enthalpy by substituent (isolated molecules, 298.15 K, ±3 kJ/mol)**

substituent: molecule, product, bond dissociation enthalpy (kJ/mol)
methoxy: COCNC(=O)c1cccc([N+](=O)[O-])c1, COCN[C]=O + O=[N+]([O-])c1c[c]ccc1, 422
dimethylamino: CN(C)CNC(=O)c1cccc([N+](=O)[O-])c1, CN(C)CN[C]=O + O=[N+]([O-])c1c[c]ccc1, 423
fluoro: O=C(NCF)c1cccc([N+](=O)[O-])c1, O=[C]NCF + O=[N+]([O-])c1c[c]ccc1, 423
amino: NCNC(=O)c1cccc([N+](=O)[O-])c1, NCN[C]=O + O=[N+]([O-])c1c[c]ccc1, 424
methylthio: CSCNC(=O)c1cccc([N+](=O)[O-])c1, CSCN[C]=O + O=[N+]([O-])c1c[c]ccc1, 424
vinyl: C=CCNC(=O)c1cccc([N+](=O)[O-])c1, C=CCN[C]=O + O=[N+]([O-])c1c[c]ccc1, 424
ethyl: CCCNC(=O)c1cccc([N+](=O)[O-])c1, CCCN[C]=O + O=[N+]([O-])c1c[c]ccc1, 425
H: CNC(=O)c1cccc([N+](=O)[O-])c1, CN[C]=O + O=[N+]([O-])c1c[c]ccc1, 425
cyclopropyl: O=C(NCC1CC1)c1cccc([N+](=O)[O-])c1, O=[C]NCC1CC1 + O=[N+]([O-])c1c[c]ccc1, 425
methyl: CCNC(=O)c1cccc([N+](=O)[O-])c1, CCN[C]=O + O=[N+]([O-])c1c[c]ccc1, 425
tert-butyl: CC(C)(C)CNC(=O)c1cccc([N+](=O)[O-])c1, CC(C)(C)CN[C]=O + O=[N+]([O-])c1c[c]ccc1, 425
isopropyl: CC(C)CNC(=O)c1cccc([N+](=O)[O-])c1, CC(C)CN[C]=O + O=[N+]([O-])c1c[c]ccc1, 425
ethynyl: C#CCNC(=O)c1cccc([N+](=O)[O-])c1, C#CCN[C]=O + O=[N+]([O-])c1c[c]ccc1, 425
hydroxymethyl: O=C(NCCO)c1cccc([N+](=O)[O-])c1, O=[C]NCCO + O=[N+]([O-])c1c[c]ccc1, 426
acetoxy: CC(=O)OCNC(=O)c1cccc([N+](=O)[O-])c1, CC(=O)OCN[C]=O + O=[N+]([O-])c1c[c]ccc1, 426
chloro: O=C(NCCl)c1cccc([N+](=O)[O-])c1, O=[C]NCCl + O=[N+]([O-])c1c[c]ccc1, 426
aminomethyl: NCCNC(=O)c1cccc([N+](=O)[O-])c1, NCCN[C]=O + O=[N+]([O-])c1c[c]ccc1, 427
carbamoyl: NC(=O)CNC(=O)c1cccc([N+](=O)[O-])c1, NC(=O)CN[C]=O + O=[N+]([O-])c1c[c]ccc1, 427
trifluoromethyl: O=C(NCC(F)(F)F)c1cccc([N+](=O)[O-])c1, O=[C]NCC(F)(F)F + O=[N+]([O-])c1c[c]ccc1, 427
bromo: O=C(NCBr)c1cccc([N+](=O)[O-])c1, O=[C]NCBr + O=[N+]([O-])c1c[c]ccc1, 427
cyano: N#CCNC(=O)c1cccc([N+](=O)[O-])c1, N#CCN[C]=O + O=[N+]([O-])c1c[c]ccc1, 427
formyl: O=CCNC(=O)c1cccc([N+](=O)[O-])c1, O=[C]NCC=O + O=[N+]([O-])c1c[c]ccc1, 427
acetyl: CC(=O)CNC(=O)c1cccc([N+](=O)[O-])c1, CC(=O)CN[C]=O + O=[N+]([O-])c1c[c]ccc1, 428
carboxy: O=C(O)CNC(=O)c1cccc([N+](=O)[O-])c1, O=[C]NCC(=O)O + O=[N+]([O-])c1c[c]ccc1, 428
methoxycarbonyl: COC(=O)CNC(=O)c1cccc([N+](=O)[O-])c1, COC(=O)CN[C]=O + O=[N+]([O-])c1c[c]ccc1, 428
acetamido: CC(=O)NCNC(=O)c1cccc([N+](=O)[O-])c1, CC(=O)NCN[C]=O + O=[N+]([O-])c1c[c]ccc1, 428
mercapto: O=C(NCS)c1cccc([N+](=O)[O-])c1, O=[C]NCS + O=[N+]([O-])c1c[c]ccc1, 429
methylsulfonyl: CS(=O)(=O)CNC(=O)c1cccc([N+](=O)[O-])c1, CS(=O)(=O)CN[C]=O + O=[N+]([O-])c1c[c]ccc1, 429
hydroxy: O=C(NCO)c1cccc([N+](=O)[O-])c1, O=[C]NCO + O=[N+]([O-])c1c[c]ccc1, 429
nitro: O=C(NC[N+](=O)[O-])c1cccc([N+](=O)[O-])c1, O=[C]NC[N+](=O)[O-] + O=[N+]([O-])c1c[c]ccc1, 433

4-aminophenyl: Nc1ccc(NC(=O)NCc2ccccc2)cc1, Nc1ccc(NC(=O)[N]Cc2ccccc2)cc1 + [H], 416
4-fluorophenyl: O=C(NCc1ccccc1)Nc1ccc(F)cc1, O=C([N]Cc1ccccc1)Nc1ccc(F)cc1 + [H], 421
benzyl: O=C(NCc1ccccc1)NCc1ccccc1, O=C([N]Cc1ccccc1)NCc1ccccc1 + [H], 425
allyl: C=CCNC(=O)NCc1ccccc1, C=CCNC(=O)[N]Cc1ccccc1 + [H], 428
methoxymethyl: COCNC(=O)NCc1ccccc1, COCNC(=O)[N]Cc1ccccc1 + [H], 430
H: NC(=O)NCc1ccccc1, NC(=O)[N]Cc1ccccc1 + [H], 433
fluoromethyl: O=C(NCF)NCc1ccccc1, O=C([N]Cc1ccccc1)NCF + [H], 437
methoxycarbonyl: COC(=O)NC(=O)NCc1ccccc1, COC(=O)NC(=O)[N]Cc1ccccc1 + [H], 471

4-cyanophenyl: CC(C)(C)C=C=Cc1ccc(C#N)cc1, CC(C)(C)C=C=[C]c1ccc(C#N)cc1 + [H], 364
ethyl: CCC=C=CC(C)(C)C, CC[C]=C=CC(C)(C)C + [H], 371
methylthio: CSC=C=CC(C)(C)C, CS[C]=C=CC(C)(C)C + [H], 373
H: C=C=CC(C)(C)C, [CH]=C=CC(C)(C)C + [H], 378
bromo: CC(C)(C)C=C=CBr, CC(C)(C)C=C=[C]Br + [H], 400
hydroxy: CC(C)(C)C=C=CO, CC(C)(C)C=C=[C]O + [H], 407